Isomers of C13H19N (computed, gas phase, 298.15 K, from a machine-learned potential, ±1 kJ/mol):

isomer: enthalpy above the lowest of these (kJ/mol)
- Cc1ccc([C@H]2CC[C@H](N)CC2)cc1: 0
- Cc1ccc([C@H]2CC[C@@H](N)CC2)cc1: 3